Dissociation curves of O=CCC(=O)Br and fluorobenzene (Fc1ccccc1), Br···C, calculated (gas phase, molecules kept rigid in the shapes that they have in contact, zero with the same shapes far apart, ±0.1 kcal/mol):

distance (Å)  energy (kcal/mol)
3.40          -3.3
3.60          -5.5
3.80          -6.0
4.00          -5.7
4.20          -5.1
4.50          -4.0
4.80          -3.1
5.30          -1.9
5.80          -1.2
6.80          -0.5
7.80          -0.2
9.80          -0.1